Reaction enthalpies from bond strengths (calculated, gas phase, 298.15 K, bond dissociation enthalpies in kcal/mol, ±0.6 kcal/mol)

CC(=O)c1nc(-c2ccccc2)cs1 + ClCl → CC(=O)c1nc(Cl)cs1 + Clc1ccccc1; broken C-C in CC(=O)c1nc(-c2ccccc2)cs1 121.5, Cl-Cl in ClCl 57.8; formed C-Cl in CC(=O)c1nc(Cl)cs1 96.9, C-Cl in Clc1ccccc1 96.9; ΔH 179.3 - 193.8 = -14.5 kcal/mol